## Binding of pairs of molecules, calculated (gas phase, best geometry found, against the relaxed molecules far apart, ±0.1 kcal/mol)

| pair | binding energy (kcal/mol) |
| --- | --- |
| O=[N+]([O-])CP with ethylene, C=C | 3.0 |
| CS/C=C/CBr with hydrogen cyanide, C#N | 5.8 |
| C#CCC#C with pyrrole, c1cc[nH]c1 | 5.3 |
| CC[C@@H](Cl)C=O with 2-pyridone, O=c1cccc[nH]1 | 10.8 |
| NCBCCF with benzonitrile, N#Cc1ccccc1 | 6.2 |
| cyanide, [C-]#N with formamide, NC=O | 22.5 |